**Reaction energies, computed (gas phase, 298.15 K, from a machine-learned potential, ±3 kJ/mol)**

reaction	type	reaction enthalpy (kJ/mol)	ΔG (kJ/mol)	log10 K
C=CN1CCN(c2ccccc2)CC1 + [H][H] → CCN1CCN(c2ccccc2)CC1	hydrogenation of the C=C bond	-126.3	-89.3	15.6
C=CN1CCN(c2ccccc2)CC1 + ClCl → C=CN1CCN(c2ccccc2Cl)CC1 + Cl	chlorination of the aromatic ring	-138.8	-133.8	23.4
CC(=O)N1CCN(Br)CC1 + C → CC + O=CN1CCN(Br)CC1	exchange of groups with methane	33.0	29.9	-5.2
CC(=O)N1CCN(Br)CC1 + ClCl → O=C(CCl)N1CCN(Br)CC1 + Cl	chlorination of a saturated carbon	-104.8	-101.4	17.8
CC(=O)N1CCN(C#N)CC1 + ClCl → CC(=O)N1CCN(C#N)CC1Cl + Cl	chlorination of a saturated carbon	-129.8	-126.8	22.2
CC(=O)N1CCN(C#N)CC1 + O → CC(=O)N1CCN(C(N)=O)CC1	addition of water to the C≡N bond	-126.0	-77.3	13.5
CC(=O)N1CCN(C(C)(C)C)CC1 + C → CC + CC(C)(C)N1CCN(C=O)CC1	exchange of groups with methane	26.8	23.3	-4.1
CC(=O)N1CCN(C(C)(C)C)CC1 + ClCl → CC(=O)N1CCN(C(C)(C)CCl)CC1 + Cl	chlorination of a saturated carbon	-116.1	-112.3	19.7
CC(=O)N1CCN(C(C)=O)CC1 + ClCl → CC(=O)N1CCN(C(C)=O)C(Cl)C1 + Cl	chlorination of a saturated carbon	-137.0	-132.6	23.2
CC(=O)N1CCN(C(C)=O)CC1 + ClCl → CC(=O)N1CCN(C(=O)CCl)CC1 + Cl	chlorination of a saturated carbon	-104.6	-101.2	17.7
CC(=O)N1CCN(C(C)C)CC1 + C → CC + CCN1CCN(C(C)=O)CC1	exchange of groups with methane	14.8	9.9	-1.7
CC(=O)N1CCN(C(C)C)CC1 + ClCl → CC(C)N1CCN(C(=O)CCl)CC1 + Cl	chlorination of a saturated carbon	-105.8	-102.1	17.9
CC(=O)N1CCN(C)CC1 + ClCl → CC(=O)N1CCN(C)C(Cl)C1 + Cl	chlorination of a saturated carbon	-128.0	-125.6	22.0
CC(=O)N1CCN(C)CC1 + ClCl → CN1CCN(C(=O)CCl)CC1 + Cl	chlorination of a saturated carbon	-105.4	-102.3	17.9
CC(=O)N1CCN(C2CC2)CC1 + C → CC + O=CN1CCN(C2CC2)CC1	exchange of groups with methane	27.0	23.5	-4.1
CC(=O)N1CCN(C2CC2)CC1 + ClCl → CC(=O)N1CCN(C2CC2)CC1Cl + Cl	chlorination of a saturated carbon	-135.6	-132.8	23.3
CC(=O)N1CCN(CN)CC1 + ClCl → CC(=O)N1CCN(CN)C(Cl)C1 + Cl	chlorination of a saturated carbon	-150.0	-146.9	25.7
CC(=O)N1CCN(CN)CC1 + ClCl → CC(=O)N1CCN(CN)CC1Cl + Cl	chlorination of a saturated carbon	-134.8	-131.7	23.1
CC(=O)N1CCN(Cc2ccccc2)CC1 + ClCl → CC(=O)N1CCN(C(Cl)c2ccccc2)CC1 + Cl	chlorination of a saturated carbon	-138.8	-135.4	23.7
CC(=O)N1CCN(Cc2ccccc2)CC1 + ClCl → CC(=O)N1CCN(Cc2ccc(Cl)cc2)CC1 + Cl	chlorination of the aromatic ring	-123.4	-120.3	21.1
CC(=O)N1CCN(Cl)CC1 + C → CC + O=CN1CCN(Cl)CC1	exchange of groups with methane	28.1	24.6	-4.3
CC(=O)N1CCN(Cl)CC1 + ClCl → O=C(CCl)N1CCN(Cl)CC1 + Cl	chlorination of a saturated carbon	-104.7	-101.4	17.8
CC(=O)N1CCN(N(C)C)CC1 + ClCl → CC(=O)N1CCN(N(C)CCl)CC1 + Cl	chlorination of a saturated carbon	-118.7	-116.6	20.4
CC(=O)N1CCN(N(C)C)CC1 + C → CC + CN(C)N1CCN(C=O)CC1	exchange of groups with methane	26.9	23.1	-4.0